# Conformers, calculated (gas phase, atoms numbered as in the SMILES, hydrogens last, ±0.1 kcal/mol)

## C=CCC=C=CCCOC

conformer: shape, ΔE (kcal/mol)
- 1: C1-C2-C3-C4 -118°; C2-C3-C4-C5 -116°; C5-C6-C7-C8 -120°; C6-C7-C8-O9 -63°; C7-C8-O9-C10 177°, 0.00
- 2: C1-C2-C3-C4 118°; C2-C3-C4-C5 114°; C5-C6-C7-C8 -121°; C6-C7-C8-O9 -64°; C7-C8-O9-C10 178°, 0.01
- 3: C1-C2-C3-C4 120°; C2-C3-C4-C5 -2°; C5-C6-C7-C8 4°; C6-C7-C8-O9 -180°; C7-C8-O9-C10 -180°, 0.07
- 4: C1-C2-C3-C4 116°; C2-C3-C4-C5 115°; C5-C6-C7-C8 -3°; C6-C7-C8-O9 -71°; C7-C8-O9-C10 172°, 0.50
- 5: C1-C2-C3-C4 -122°; C2-C3-C4-C5 116°; C5-C6-C7-C8 108°; C6-C7-C8-O9 175°; C7-C8-O9-C10 178°, 0.78

## C=CCC=C=CCCl

- 1: C1-C2-C3-C4 116°; C2-C3-C4-C5 116°; C5-C6-C7-Cl8 -118°, 0.00
- 2: C1-C2-C3-C4 117°; C2-C3-C4-C5 116°; C5-C6-C7-Cl8 117°, 0.10
- 3: C1-C2-C3-C4 -9°; C2-C3-C4-C5 115°; C5-C6-C7-Cl8 119°, 0.20
- 4: C1-C2-C3-C4 -121°; C2-C3-C4-C5 117°; C5-C6-C7-Cl8 117°, 0.35
- 5: C1-C2-C3-C4 122°; C2-C3-C4-C5 -116°; C5-C6-C7-Cl8 118°, 0.45

17
C=CCC=C=CCCl conformer 1, 0.00 kcal/mol
C 2.406 -0.750 -2.591
C 1.821 -0.061 -1.612
C 0.362 -0.151 -1.274
C 0.156 -0.711 0.112
C -0.380 -0.039 1.098
C -0.937 0.632 2.075
C -2.405 0.581 2.340
Cl -3.142 2.209 2.162
H 3.463 -0.655 -2.792
H 1.837 -1.423 -3.218
H 2.414 0.605 -0.995
H -0.099 0.835 -1.327
H -0.137 -0.794 -2.002
H 0.501 -1.723 0.294
H -0.333 1.249 2.729
H -2.618 0.273 3.360
H -2.910 -0.076 1.642

17
C=CCC=C=CCCl conformer 2, 0.10 kcal/mol
C 2.504 0.299 -2.615
C 2.011 0.299 -1.378
C 0.593 0.651 -1.036
C -0.129 -0.520 -0.417
C -0.594 -0.531 0.805
C -1.072 -0.520 2.024
C -2.459 -0.065 2.335
Cl -3.432 -1.408 3.023
H 1.889 0.573 -3.462
H 3.532 0.032 -2.811
H 2.647 0.015 -0.546
H 0.072 0.961 -1.944
H 0.571 1.487 -0.337
H -0.237 -1.412 -1.024
H -0.460 -0.856 2.853
H -2.466 0.719 3.087
H -2.972 0.275 1.442

17
C=CCC=C=CCCl conformer 3, 0.20 kcal/mol
C 2.359 0.142 -1.883
C 1.370 -0.714 -2.136
C 0.279 -1.096 -1.174
C 0.496 -0.596 0.226
C -0.280 0.273 0.819
C -1.079 1.132 1.399
C -2.281 0.707 2.175
Cl -2.155 1.232 3.888
H 2.446 0.641 -0.928
H 3.102 0.367 -2.634
H 1.316 -1.187 -3.110
H 0.203 -2.187 -1.153
H -0.678 -0.730 -1.549
H 1.359 -0.975 0.764
H -0.883 2.195 1.324
H -3.188 1.167 1.795
H -2.387 -0.372 2.180

17
C=CCC=C=CCCl conformer 4, 0.35 kcal/mol
C 2.371 -0.212 1.727
C 2.176 0.560 0.661
C 0.929 1.357 0.415
C 0.266 0.951 -0.878
C -0.929 0.428 -0.948
C -2.116 -0.124 -0.999
C -2.306 -1.601 -0.907
Cl -3.262 -2.029 0.553
H 3.287 -0.770 1.857
H 1.617 -0.304 2.498
H 2.948 0.626 -0.099
H 0.232 1.227 1.242
H 1.184 2.418 0.357
H 0.831 1.089 -1.795
H -3.003 0.488 -1.109
H -1.355 -2.116 -0.826
H -2.868 -1.990 -1.750

## C=CCC=C=CCc1ccc(Cl)cc1

- 1: C1-C2-C3-C4 120°; C2-C3-C4-C5 113°; C5-C6-C7-C8 8°; C6-C7-C8-C9 -89°, 0.00
- 2: C1-C2-C3-C4 -9°; C2-C3-C4-C5 106°; C5-C6-C7-C8 102°; C6-C7-C8-C9 110°, 1.12
- 3: C1-C2-C3-C4 -9°; C2-C3-C4-C5 118°; C5-C6-C7-C8 -116°; C6-C7-C8-C9 -107°, 1.47
- 4: C1-C2-C3-C4 -117°; C2-C3-C4-C5 -116°; C5-C6-C7-C8 -118°; C6-C7-C8-C9 78°, 1.47
- 5: C1-C2-C3-C4 121°; C2-C3-C4-C5 -120°; C5-C6-C7-C8 119°; C6-C7-C8-C9 114°, 1.78